# Computed bond dissociation enthalpy by substituent (gas phase, 298.15 K, machine-learned potential, ±2 kJ/mol)

| substituent | molecule | product | bond dissociation enthalpy (kJ/mol) |
| --- | --- | --- | --- |
| H | CSCc1ccc(Cl)cc1 | C[S] + [CH2]c1ccc(Cl)cc1 | 256 |
| cyclopropyl | Clc1ccc(CSCC2CC2)cc1 | [CH2]c1ccc(Cl)cc1 + [S]CC1CC1 | 261 |
| trifluoromethyl | FC(F)(F)CSCc1ccc(Cl)cc1 | FC(F)(F)C[S] + [CH2]c1ccc(Cl)cc1 | 267 |
| 4-aminophenyl | Nc1ccc(CSCc2ccc(Cl)cc2)cc1 | Nc1ccc(C[S])cc1 + [CH2]c1ccc(Cl)cc1 | 268 |
| 4-pyridyl | Clc1ccc(CSCc2ccncc2)cc1 | [CH2]c1ccc(Cl)cc1 + [S]Cc1ccncc1 | 271 |
| cyano | N#CCSCc1ccc(Cl)cc1 | N#CC[S] + [CH2]c1ccc(Cl)cc1 | 275 |

| substituent | molecule | product | bond dissociation enthalpy (kJ/mol) |
| --- | --- | --- | --- |
| carbamoyl | NC(=O)c1ccc(N)s1 | NC(=O)c1[c]cc(N)s1 + [H] | 477 |
| tert-butyl | CC(C)(C)c1ccc(N)s1 | CC(C)(C)c1[c]cc(N)s1 + [H] | 478 |
| phenyl | Nc1ccc(-c2ccccc2)s1 | Nc1c[c]c(-c2ccccc2)s1 + [H] | 479 |
| isopropyl | CC(C)c1ccc(N)s1 | CC(C)c1[c]cc(N)s1 + [H] | 480 |
| acetyl | CC(=O)c1ccc(N)s1 | CC(=O)c1[c]cc(N)s1 + [H] | 480 |
| ethyl | CCc1ccc(N)s1 | CCc1[c]cc(N)s1 + [H] | 480 |
| aminomethyl | NCc1ccc(N)s1 | NCc1[c]cc(N)s1 + [H] | 480 |
| methyl | Cc1ccc(N)s1 | Cc1[c]cc(N)s1 + [H] | 480 |
| benzyl | Nc1ccc(Cc2ccccc2)s1 | Nc1c[c]c(Cc2ccccc2)s1 + [H] | 481 |
| H | Nc1cccs1 | Nc1c[c]cs1 + [H] | 481 |
| hydroxymethyl | Nc1ccc(CO)s1 | Nc1c[c]c(CO)s1 + [H] | 481 |
| cyclopropyl | Nc1ccc(C2CC2)s1 | Nc1c[c]c(C2CC2)s1 + [H] | 481 |
| vinyl | C=Cc1ccc(N)s1 | C=Cc1[c]cc(N)s1 + [H] | 482 |
| dimethylamino | CN(C)c1ccc(N)s1 | CN(C)c1[c]cc(N)s1 + [H] | 482 |
| amino | Nc1ccc(N)s1 | Nc1[c]cc(N)s1 + [H] | 483 |
| methylthio | CSc1ccc(N)s1 | CSc1[c]cc(N)s1 + [H] | 483 |
| formyl | Nc1ccc(C=O)s1 | Nc1c[c]c(C=O)s1 + [H] | 483 |
| mercapto | Nc1ccc(S)s1 | Nc1c[c]c(S)s1 + [H] | 484 |
| acetamido | CC(=O)Nc1ccc(N)s1 | CC(=O)Nc1[c]cc(N)s1 + [H] | 484 |
| methoxy | COc1ccc(N)s1 | COc1[c]cc(N)s1 + [H] | 485 |
| acetoxy | CC(=O)Oc1ccc(N)s1 | CC(=O)Oc1[c]cc(N)s1 + [H] | 485 |
| hydroxy | Nc1ccc(O)s1 | Nc1c[c]c(O)s1 + [H] | 485 |
| ethynyl | C#Cc1ccc(N)s1 | C#Cc1[c]cc(N)s1 + [H] | 485 |
| methoxycarbonyl | COC(=O)c1ccc(N)s1 | COC(=O)c1[c]cc(N)s1 + [H] | 486 |
| carboxy | Nc1ccc(C(=O)O)s1 | Nc1c[c]c(C(=O)O)s1 + [H] | 486 |
| bromo | Nc1ccc(Br)s1 | Nc1c[c]c(Br)s1 + [H] | 487 |
| trifluoromethyl | Nc1ccc(C(F)(F)F)s1 | Nc1c[c]c(C(F)(F)F)s1 + [H] | 488 |
| cyano | N#Cc1ccc(N)s1 | N#Cc1[c]cc(N)s1 + [H] | 488 |
| chloro | Nc1ccc(Cl)s1 | Nc1c[c]c(Cl)s1 + [H] | 488 |
| methylsulfonyl | CS(=O)(=O)c1ccc(N)s1 | CS(=O)(=O)c1[c]cc(N)s1 + [H] | 489 |
| fluoro | Nc1ccc(F)s1 | Nc1c[c]c(F)s1 + [H] | 491 |
| nitro | Nc1ccc([N+](=O)[O-])s1 | Nc1c[c]c([N+](=O)[O-])s1 + [H] | 494 |

| substituent | molecule | product | bond dissociation enthalpy (kJ/mol) |
| --- | --- | --- | --- |
| amino | Nc1ccc(S)[nH]1 | NC1=CC=C(S)[N]1 + [H] | 311 |
| acetamido | CC(=O)Nc1ccc(S)[nH]1 | CC(=O)NC1=CC=C(S)[N]1 + [H] | 335 |
| 4-chlorophenyl | Sc1ccc(-c2ccc(Cl)cc2)[nH]1 | SC1=CC=C(c2ccc(Cl)cc2)[N]1 + [H] | 342 |
| phenyl | Sc1ccc(-c2ccccc2)[nH]1 | SC1=CC=C(c2ccccc2)[N]1 + [H] | 344 |
| tert-butyl | CC(C)(C)c1ccc(S)[nH]1 | CC(C)(C)C1=CC=C(S)[N]1 + [H] | 352 |
| isopropyl | CC(C)c1ccc(S)[nH]1 | CC(C)C1=CC=C(S)[N]1 + [H] | 355 |
| ethynyl | C#Cc1ccc(S)[nH]1 | C#CC1=CC=C(S)[N]1 + [H] | 360 |
| hydroxymethyl | OCc1ccc(S)[nH]1 | OCC1=CC=C(S)[N]1 + [H] | 362 |
| carboxymethyl | O=C(O)Cc1ccc(S)[nH]1 | O=C(O)CC1=CC=C(S)[N]1 + [H] | 365 |
| H | Sc1ccc[nH]1 | SC1=CC=C[N]1 + [H] | 366 |
| trifluoromethyl | FC(F)(F)c1ccc(S)[nH]1 | FC(F)(F)C1=CC=C(S)[N]1 + [H] | 371 |
| nitro | O=[N+]([O-])c1ccc(S)[nH]1 | O=[N+]([O-])C1=CC=C(S)[N]1 + [H] | 377 |
| formyl | O=Cc1ccc(S)[nH]1 | O=CC1=CC=C(S)[N]1 + [H] | 377 |